## Proton affinities (calculated, isolated molecules, 298.15 K, ±2 kJ/mol)

### CC(C)CC=NCC(=O)O

ion formed: atom; proton affinity (kJ/mol)
- CC(C)CC=[NH+]CC(=O)O: N; 939.5

### O=[N+]([O-])c1c[nH]c2cc(CO)ccc12

- O=[N+]([O-])c1c[nH]c2cc(C[OH2+])ccc12: O; 794.9

### NC(=O)c1cc(S)ccc1C(=O)O

- NC(=[OH+])c1cc(S)ccc1C(=O)O: O; 928.2
- NC(=O)c1cc([SH2+])ccc1C(=O)O: S; 771.4

### CC(=O)c1cc(C(N)=O)on1

- CC(=O)c1cc(C(N)=[OH+])on1: O; 834.6
- CC(=O)c1cc(C(N)=O)o[nH+]1: N; 826.6
- CC(=[OH+])c1cc(C(N)=O)on1: O; 806.9

### CCc1c[nH]c(C(=O)OC)n1

- CCc1c[nH]c(C(=O)OC)[nH+]1: N; 956.4
- CCc1c[nH]c(C(=[OH+])OC)n1: O; 875.5
- CCc1c[nH]c(C(=O)[OH+]C)n1: O; 802.5

### NCc1ccc2ccc(Cl)cc2n1

- NCc1ccc2ccc(Cl)cc2[nH+]1: N; 984.6
- [NH3+]Cc1ccc2ccc(Cl)cc2n1: N; 953.3